Proton affinities of Cc1ccc(-c2ccc(S(C)=O)[nH]2)cc1, calculated (gas phase, 298.15 K, from a machine-learned potential, ±3 kJ/mol)

ion formed: atom | proton affinity (kJ/mol)
- Cc1ccc(-c2ccc(S(C)=[OH+])[nH]2)cc1: O | 926